Computed enthalpies of isomers of C9H10FN (isolated molecules, 298.15 K, from a machine-learned potential, ±0.9 kJ/mol)

isomer: ΔH relative to the lowest isomer listed (kJ/mol)
FC/N=C\Cc1ccccc1: 19.5
FC/N=C/Cc1ccccc1: 0.0